Bond dissociation enthalpies (computed, isolated molecules, 298.15 K, ±0.5 kcal/mol):

CC(CCN(C)C)C(N)=O

bond: radicals formed | bond dissociation enthalpy (kcal/mol)
C-C: methyl radical ([CH3]) + CN(C)CC[CH]C(N)=O | 85.6
C-C: C[CH]C(N)=O + [CH2]CN(C)C | 85.4
C-C: [CH2]C(C)C(N)=O + [CH2]N(C)C | 84.8
C-N: [CH2]CC(C)C(N)=O + C[N]C | 82.5
C-N: C[N]CCC(C)C(N)=O + methyl radical ([CH3]) | 79.4
C-C: C[CH]CCN(C)C + N[C]=O | 88.9
C-N: CC([C]=O)CCN(C)C + amino radical ([NH2]) | 100.9
C-H: [CH2]C(CCN(C)C)C(N)=O + hydrogen atom ([H]) | 102.1
C-H: C[C](CCN(C)C)C(N)=O + hydrogen atom ([H]) | 92.4
C-H: CC([CH]CN(C)C)C(N)=O + hydrogen atom ([H]) | 98.2
C-H: CC(C[CH]N(C)C)C(N)=O + hydrogen atom ([H]) | 93.3
C-H: [CH2]N(C)CCC(C)C(N)=O + hydrogen atom ([H]) | 95.6
N-H: CC(CCN(C)C)C([NH])=O + hydrogen atom ([H]) | 112.7

OB(O)C=CC(F)(F)F

B-O: hydroxyl radical ([OH]) + O[B]C=CC(F)(F)F | 149.0
C-B: O[B]O + [CH]=CC(F)(F)F | 117.2
C-C: [CH]=CB(O)O + F[C](F)F | 106.6
C-F: OB(O)C=C[C](F)F + fluorine atom ([F]) | 112.3
O-H: [O]B(O)C=CC(F)(F)F + hydrogen atom ([H]) | 115.8
C-H: OB(O)[C]=CC(F)(F)F + hydrogen atom ([H]) | 105.6
C-H: OB(O)C=[C]C(F)(F)F + hydrogen atom ([H]) | 111.4